Calculated acidities (isolated molecules, 298.15 K, ±2 kJ/mol)

**COC(N)C(=O)NCCN**

ion formed,atom,deprotonation enthalpy (kJ/mol)
COC(N)C(=O)[N-]CCN,N,1473.0
COC([NH-])C(=O)NCCN,N,1561.1
CO[C-](N)C(=O)NCCN,C,1568.1

**NC(=O)c1cscc1F**

ion formed,atom,deprotonation enthalpy (kJ/mol)
[NH-]C(=O)c1cscc1F,N,1486.8